Computed enthalpies of isomers of C10H16O2 (isolated molecules, 298.15 K, ±0.5 kcal/mol)

isomer: relative enthalpy (kcal/mol)
- COC(=O)[C@H]1CC[C@@H]2CCC[C@@H]21: 0.0
- CC(=O)[C@H]1CCC=C[C@@H]1CCO: 20.6
- O=C1CC[C@H](C2CC2)C[C@@H]1CO: 26.4
- C=CO[C@H](/C=C/C=O)C(C)(C)C: 44.7
- CC(C)C(=O)CC(=O)C1CCC1: 28.0
- C=CC/C=C/C(=O)OCC(C)C: 27.3